Computed electron affinities of radicals (gas phase, 298.15 K, from a machine-learned potential, ±0.02 eV)

radical: anion, electron affinity (eV)
[CH2]C(=O)N(C)C: [CH2-]C(=O)N(C)C, 1.569
[CH2]C(=O)NC(=O)CCl: [CH2-]C(=O)NC(=O)CCl, 2.450
CC(=O)[N]C(=O)CCl: CC(=O)[N-]C(=O)CCl, 3.825
CC(=O)NC(=O)[CH]Cl: CC(=O)NC(=O)[CH-]Cl, 2.377
[CH2]C(=O)NC(=O)Cc1ccco1: [CH2-]C(=O)NC(=O)Cc1ccco1, 2.365
CC(=O)[N]C(=O)Cc1ccco1: CC(=O)[N-]C(=O)Cc1ccco1, 3.666
CC(=O)NC(=O)[CH]c1ccco1: CC(=O)NC(=O)[CH-]c1ccco1, 2.116
[CH2]C(=O)NC(C)=O: [CH2-]C(=O)NC(C)=O, 2.253
CC(=O)[N]C(C)=O: CC(=O)[N-]C(C)=O, 3.390
[CH2]C(=O)NCC(=O)CCl: [CH2-]C(=O)NCC(=O)CCl, 2.080
CC(=O)[N]CC(=O)CCl: CC(=O)[N-]CC(=O)CCl, 3.395
CC(=O)N[CH]C(=O)CCl: CC(=O)N[CH-]C(=O)CCl, 2.144
CC(=O)NCC(=O)[CH]Cl: CC(=O)NCC(=O)[CH-]Cl, 2.510
[CH2]C(=O)O: [CH2-]C(=O)O, 1.794
CC([O])=O: CC(=O)[O-], 3.258
[CH2]C(=O)OC(=O)CBr: [CH2-]C(=O)OC(=O)CBr, 2.797
CC(=O)OC(=O)[CH]Br: CC(=O)OC(=O)[CH-]Br, 2.734
[CH2]C(=O)OC(=O)CC#N: [CH2-]C(=O)OC(=O)CC#N, 3.026
CC(=O)OC(=O)[CH]C#N: CC(=O)OC(=O)[CH-]C#N, 3.397
[CH2]C(=O)OC(=O)CC(=O)O: [CH2-]C(=O)OC(=O)CC(=O)O, 3.117
CC(=O)OC(=O)[CH]C(=O)O: CC(=O)OC(=O)[CH-]C(=O)O, 3.544
CC(=O)OC(=O)CC([O])=O: CC(=O)OC(=O)CC(=O)[O-], 4.244
[CH2]C(=O)OC(=O)CC(C)C: [CH2-]C(=O)OC(=O)CC(C)C, 2.535
CC(=O)OC(=O)[CH]C(C)C: CC(=O)OC(=O)[CH-]C(C)C, 2.357
CC(=O)OC(=O)[CH]C(N)=O: CC(=O)OC(=O)[CH-]C(N)=O, 3.349
CC(=O)OC(=O)CC([NH])=O: CC(=O)OC(=O)CC([NH-])=O, 3.566
[CH2]C(=O)OC(=O)CC=O: [CH2-]C(=O)OC(=O)CC=O, 2.859
CC(=O)OC(=O)[CH]C=O: CC(=O)OC(=O)[CH-]C=O, 3.454